Electron affinities of radicals (computed, isolated molecules, 298.15 K, ±0.5 kcal/mol)

radical,anion,electron affinity (kcal/mol)
[CH2]S(=O)(=O)CC#CCS,[CH2-]S(=O)(=O)CC#CCS,57.6
CS(=O)(=O)[CH]C#CCS,CS(=O)(=O)[CH-]C#CCS,56.3
CS(=O)(=O)CC#CC[S],CS(=O)(=O)CC#CC[S-],64.2
[C]#CCNS(=O)(=O)c1cccc(N(C)C)c1,[C-]#CCNS(=O)(=O)c1cccc(N(C)C)c1,86.2
C#CC[N]S(=O)(=O)c1cccc(N(C)C)c1,C#CC[N-]S(=O)(=O)c1cccc(N(C)C)c1,75.1
[NH]Cc1cc(-c2ccccc2)no1,[NH-]Cc1cc(-c2ccccc2)no1,31.3
CC[C]1CC(c2ccccc2)OC1=O,CC[C-]1CC(c2ccccc2)OC1=O,41.5
CCN1CCN([O])CC1,CCN1CCN([O-])CC1,14.7
[O]c1nc(Br)c[nH]1,[O-]c1nc(Br)c[nH]1,55.3
OC1=NC(Br)=C[N]1,Oc1nc(Br)c[n-]1,61.0
CN(CCc1ccccc1)C(=O)[CH]C=O,CN(CCc1ccccc1)C(=O)[CH-]C=O,61.0